Bond dissociation enthalpy by substituent, computed (isolated molecules, 298.15 K, ±3 kJ/mol)

substituent,molecule,product,bond dissociation enthalpy (kJ/mol)
acetoxy,CC(=O)Oc1ccc2cccc(OC(C)=O)c2c1,CC(=O)Oc1[c]cc2cccc(OC(C)=O)c2c1 + [H],478
ethynyl,C#Cc1ccc2cccc(OC(C)=O)c2c1,C#Cc1[c]cc2cccc(OC(C)=O)c2c1 + [H],478
bromo,CC(=O)Oc1cccc2ccc(Br)cc12,CC(=O)Oc1cccc2c[c]c(Br)cc12 + [H],478
carboxy,CC(=O)Oc1cccc2ccc(C(=O)O)cc12,CC(=O)Oc1cccc2c[c]c(C(=O)O)cc12 + [H],478
trifluoromethyl,CC(=O)Oc1cccc2ccc(C(F)(F)F)cc12,CC(=O)Oc1cccc2c[c]c(C(F)(F)F)cc12 + [H],479